Reaction enthalpies from bond strengths (computed, isolated molecules, 298.15 K, bond dissociation enthalpies in kcal/mol, from a machine-learned potential, ±0.5 kcal/mol)

C#CC1COC(C2CC2)C1 + BrBr → C#CC1COC(Br)C1 + BrC1CC1: ΔH -5.5 kcal/mol
  broken: C-C in C#CC1COC(C2CC2)C1 95.0, Br-Br in BrBr 46.0
  formed: C-Br in C#CC1COC(Br)C1 69.0, C-Br in BrC1CC1 77.5